## Computed enthalpies of isomers of C6H13ClSi (gas phase, 298.15 K, ±1.5 kJ/mol)

isomer: relative enthalpy (kJ/mol)
[SiH3]C[C@@H](Cl)C1CCC1: 13.1
C=CC[C@@H](Cl)CC[SiH3]: 0.0
[SiH3][C@@H](Cl)CCC1CC1: 36.9